Enthalpies of isomers, computed (isolated molecules, 298.15 K)

C13H9ClO2 (±3 kJ/mol)

isomer,relative enthalpy (kJ/mol)
O=C=C(Cc1ccco1)c1ccc(Cl)cc1,226
O=C(O)c1cccc(-c2ccc(Cl)cc2)c1,0

C7H15NSSi (±1.9 kJ/mol)

isomer,relative enthalpy (kJ/mol)
C=C[C@H](S/C=C/[SiH3])N(C)C,274
CS[C@H](C#N)C[Si](C)(C)C,6
C[Si](C)(C)CSCCC#N,0

C3H6ClFN2O (±1.5 kJ/mol)

isomer,relative enthalpy (kJ/mol)
N[C@H](Cl)C(=O)NCF,22
N[C@H](F)C(=O)NCCl,20
O=C(NCF)NCCl,0

C15H18O (±3 kJ/mol)

isomer,relative enthalpy (kJ/mol)
O=C1CC[C@H](C2CC2)C[C@@H]1c1ccccc1,32
O=C1CC[C@H](c2ccccc2)C[C@@H]1C1CC1,30
C=C[C@H]1C[C@@H](Cc2ccccc2)CCC1=O,3
C=C[C@H]1CCC(=O)[C@@H](Cc2ccccc2)C1,0

C10H14F2N2O3 (±1.1 kJ/mol)

isomer,relative enthalpy (kJ/mol)
OCN[C@H]1CCCc2ncoc2O[C@@H]1C(F)F,7
OCN[C@H]1CCCc2ncoc2O[C@H]1C(F)F,0

C11H13FN2 (±1 kJ/mol)

isomer,relative enthalpy (kJ/mol)
C=C[C@H](N)N/C=C\c1ccc(F)cc1,0
C=C[C@H](N)N/C=C/c1ccc(F)cc1,0